Bond strengths, computed (gas phase, 298.15 K, some bonds left out, machine-learned potential, ±0.5 kcal/mol)

CC(=O)CCCCC[N+](=O)[O-]:

bond: radicals formed, bond dissociation enthalpy (kcal/mol)
- C-C: [CH3] + O=[C]CCCCC[N+](=O)[O-], 85.1
- C-C: C[C]=O + [CH2]CCCC[N+](=O)[O-], 84.8
- C-C: [CH2]C(C)=O + [CH2]CCC[N+](=O)[O-], 84.6
- C-C: [CH2]CC(C)=O + [CH2]CC[N+](=O)[O-], 90.3
- C-C: [CH2]CCC(C)=O + [CH2]C[N+](=O)[O-], 91.5
- C-C: [CH2]CCCC(C)=O + [CH2][N+](=O)[O-], 91.4
- C-H: [CH2]C(=O)CCCCC[N+](=O)[O-] + [H], 96.7
- C-H: CC(=O)[CH]CCCC[N+](=O)[O-] + [H], 92.4
- C-H: CC(=O)C[CH]CCC[N+](=O)[O-] + [H], 99.6
- C-H: CC(=O)CC[CH]CC[N+](=O)[O-] + [H], 99.0
- C-H: CC(=O)CCC[CH]C[N+](=O)[O-] + [H], 100.0
- C-H: CC(=O)CCCC[CH][N+](=O)[O-] + [H], 96.9
- C-N: [CH2]CCCCC(C)=O + O=[N+][O-], 63.0

CC(=O)NCCCCCBr:

- C-C: [CH3] + O=[C]NCCCCCBr, 88.7
- C-N: C[C]=O + [NH]CCCCCBr, 97.2
- C-N: CC([NH])=O + [CH2]CCCCBr, 97.1
- C-C: [CH2]NC(C)=O + [CH2]CCCBr, 84.3
- C-C: [CH2]CNC(C)=O + [CH2]CCBr, 91.3
- C-C: [CH2]CCNC(C)=O + [CH2]CBr, 88.4
- C-C: [CH2]CCCNC(C)=O + [CH2]Br, 91.0
- C-Br: [CH2]CCCCNC(C)=O + [Br], 72.6
- C-H: [CH2]C(=O)NCCCCCBr + [H], 98.5
- N-H: CC(=O)[N]CCCCCBr + [H], 107.6
- C-H: CC(=O)N[CH]CCCCBr + [H], 95.5
- C-H: CC(=O)NC[CH]CCCBr + [H], 99.4
- C-H: CC(=O)NCC[CH]CCBr + [H], 98.8
- C-H: CC(=O)NCCC[CH]CBr + [H], 95.6
- C-H: CC(=O)NCCCC[CH]Br + [H], 99.0

CC(=O)NCCCCCC(N)=O:

- C-C: [CH3] + NC(=O)CCCCCN[C]=O, 88.4
- C-N: C[C]=O + [NH]CCCCCC(N)=O, 100.1
- C-N: CC([NH])=O + [CH2]CCCCC(N)=O, 99.7
- C-C: [CH2]NC(C)=O + [CH2]CCCC(N)=O, 87.2
- C-C: [CH2]CNC(C)=O + [CH2]CCC(N)=O, 94.0
- C-C: [CH2]CCNC(C)=O + [CH2]CC(N)=O, 93.2
- C-C: [CH2]CCCNC(C)=O + [CH2]C(N)=O, 90.2
- C-C: [CH2]CCCCNC(C)=O + N[C]=O, 91.3
- C-N: CC(=O)NCCCCC[C]=O + [NH2], 101.1
- C-H: [CH2]C(=O)NCCCCCC(N)=O + [H], 102.4
- N-H: CC(=O)[N]CCCCCC(N)=O + [H], 109.8
- C-H: CC(=O)N[CH]CCCCC(N)=O + [H], 92.9
- C-H: CC(=O)NC[CH]CCCC(N)=O + [H], 99.3
- C-H: CC(=O)NCC[CH]CCC(N)=O + [H], 98.1
- C-H: CC(=O)NCCC[CH]CC(N)=O + [H], 98.9
- C-H: CC(=O)NCCCC[CH]C(N)=O + [H], 94.3
- N-H: CC(=O)NCCCCCC([NH])=O + [H], 113.6

CC(=O)NCCCCCCN:

- C-C: [CH3] + NCCCCCCN[C]=O, 87.7
- C-N: C[C]=O + [NH]CCCCCCN, 99.6
- C-N: CC([NH])=O + [CH2]CCCCCN, 98.5
- C-C: [CH2]NC(C)=O + [CH2]CCCCN, 85.6
- C-C: [CH2]CNC(C)=O + [CH2]CCCN, 92.2
- C-C: [CH2]CCNC(C)=O + [CH2]CCN, 91.1
- C-C: [CH2]CCCNC(C)=O + [CH2]CN, 91.4
- C-C: [CH2]CCCCNC(C)=O + [CH2]N, 84.1
- C-N: [CH2]CCCCCNC(C)=O + [NH2], 87.7
- C-H: [CH2]C(=O)NCCCCCCN + [H], 98.4
- N-H: CC(=O)[N]CCCCCCN + [H], 110.4
- C-H: CC(=O)NC[CH]CCCCN + [H], 99.4
- C-H: CC(=O)NCC[CH]CCCN + [H], 96.9
- C-H: CC(=O)NCCC[CH]CCN + [H], 96.9
- C-H: CC(=O)NCCCC[CH]CN + [H], 98.6
- C-H: CC(=O)NCCCCC[CH]N + [H], 92.7
- N-H: CC(=O)NCCCCCC[NH] + [H], 100.5

CC(=O)NCCCCCCO:

- C-C: [CH3] + O=[C]NCCCCCCO, 89.5
- C-N: C[C]=O + [NH]CCCCCCO, 97.7
- C-N: CC([NH])=O + [CH2]CCCCCO, 97.3
- C-C: [CH2]NC(C)=O + [CH2]CCCCO, 84.7
- C-C: [CH2]CNC(C)=O + [CH2]CCCO, 91.3
- C-C: [CH2]CCNC(C)=O + [CH2]CCO, 90.4
- C-C: [CH2]CCCNC(C)=O + [CH2]CO, 90.6
- C-C: [CH2]CCCCNC(C)=O + [CH2]O, 87.6
- C-O: [CH2]CCCCCNC(C)=O + [OH], 95.5
- C-H: [CH2]C(=O)NCCCCCCO + [H], 100.2
- N-H: CC(=O)[N]CCCCCCO + [H], 107.3
- C-H: CC(=O)N[CH]CCCCCO + [H], 92.9
- C-H: CC(=O)NC[CH]CCCCO + [H], 98.6
- C-H: CC(=O)NCC[CH]CCCO + [H], 97.0
- C-H: CC(=O)NCCC[CH]CCO + [H], 95.1
- C-H: CC(=O)NCCCC[CH]CO + [H], 97.1
- C-H: CC(=O)NCCCCC[CH]O + [H], 95.0
- O-H: CC(=O)NCCCCCC[O] + [H], 105.2

CC(=O)NCCCCCN(C)C:

- C-C: [CH3] + CN(C)CCCCCN[C]=O, 86.1
- C-N: C[C]=O + CN(C)CCCCC[NH], 96.3
- C-N: CC([NH])=O + [CH2]CCCCN(C)C, 95.9
- C-C: [CH2]NC(C)=O + [CH2]CCCN(C)C, 83.2
- C-C: [CH2]CNC(C)=O + [CH2]CCN(C)C, 89.7
- C-C: [CH2]CCNC(C)=O + [CH2]CN(C)C, 88.7
- C-C: [CH2]CCCNC(C)=O + [CH2]N(C)C, 80.8
- C-N: [CH2]CCCCNC(C)=O + C[N]C, 79.2
- C-N: C[N]CCCCCNC(C)=O + [CH3], 77.1
- C-H: [CH2]C(=O)NCCCCCN(C)C + [H], 98.4
- N-H: CC(=O)[N]CCCCCN(C)C + [H], 107.4
- C-H: CC(=O)N[CH]CCCCN(C)C + [H], 94.3
- C-H: CC(=O)NC[CH]CCCN(C)C + [H], 97.4
- C-H: CC(=O)NCC[CH]CCN(C)C + [H], 94.3
- C-H: CC(=O)NCCC[CH]CN(C)C + [H], 98.5
- C-H: CC(=O)NCCCC[CH]N(C)C + [H], 92.2
- C-H: [CH2]N(C)CCCCCNC(C)=O + [H], 92.5

CC(=O)NCCCCCS:

- C-C: [CH3] + O=[C]NCCCCCS, 88.5
- C-N: C[C]=O + [NH]CCCCCS, 97.4
- C-N: CC([NH])=O + [CH2]CCCCS, 96.7
- C-C: [CH2]NC(C)=O + [CH2]CCCS, 84.0
- C-C: [CH2]CNC(C)=O + [CH2]CCS, 90.5
- C-C: [CH2]CCNC(C)=O + [CH2]CS, 89.0
- C-C: [CH2]CCCNC(C)=O + [CH2]S, 84.0
- C-S: [CH2]CCCCNC(C)=O + [SH], 75.5
- C-H: [CH2]C(=O)NCCCCCS + [H], 99.0
- N-H: CC(=O)[N]CCCCCS + [H], 107.4
- C-H: CC(=O)N[CH]CCCCS + [H], 94.3
- C-H: CC(=O)NC[CH]CCCS + [H], 98.8
- C-H: CC(=O)NCC[CH]CCS + [H], 98.6
- C-H: CC(=O)NCCC[CH]CS + [H], 95.8
- C-H: CC(=O)NCCCC[CH]S + [H], 93.9
- S-H: CC(=O)NCCCCC[S] + [H], 87.4

CC(=O)OCCCCCC(=O)O:

- C-C: [CH3] + O=[C]OCCCCCC(=O)O, 94.6
- C-O: C[C]=O + [O]CCCCCC(=O)O, 100.4
- C-O: CC([O])=O + [CH2]CCCCC(=O)O, 89.7
- C-C: [CH2]OC(C)=O + [CH2]CCCC(=O)O, 89.8
- C-C: [CH2]COC(C)=O + [CH2]CCC(=O)O, 90.8
- C-C: [CH2]CCOC(C)=O + [CH2]CC(=O)O, 90.0
- C-C: [CH2]CCCOC(C)=O + [CH2]C(=O)O, 86.5
- C-C: [CH2]CCCCOC(C)=O + O=[C]O, 93.7
- C-O: CC(=O)OCCCCC[C]=O + [OH], 109.8
- C-H: [CH2]C(=O)OCCCCCC(=O)O + [H], 99.0
- C-H: CC(=O)O[CH]CCCCC(=O)O + [H], 97.4
- C-H: CC(=O)OC[CH]CCCC(=O)O + [H], 98.0
- C-H: CC(=O)OCC[CH]CCC(=O)O + [H], 99.4
- C-H: CC(=O)OCCC[CH]CC(=O)O + [H], 99.2
- C-H: CC(=O)OCCCC[CH]C(=O)O + [H], 94.1
- O-H: CC(=O)OCCCCCC([O])=O + [H], 109.8